**Reaction energies (calculated, isolated molecules, 298.15 K, ±0.6 kcal/mol)**

reaction                                                                        ΔH (kcal/mol)  Gibbs energy of reaction (kcal/mol)  log10 K
C=CCC1C=COC=C1 + water (O) → OCCCC1C=COC=C1                                     -7.8           3.1                                  -2.3
C=CCC1C=COC=C1 + hydrogen ([H][H]) → CCCC1C=COC=C1                              -29.9          -21.2                                15.6
C=CCC1C=COC=C1 + chlorine (ClCl) → C=CCC1(Cl)C=COC=C1 + hydrogen chloride (Cl)  -33.8          -32.9                                24.1
C=CCC1C=COC=C1 + hydrogen chloride (Cl) → C=CCC1C=COC(Cl)C1                     -14.3          -3.1                                 2.3
C=CCC1C=COC=C1 + bromine (BrBr) → C=CCC1C=COC(Br)C1Br                           -26.4          -14.5                                10.6
C=CCC1C=COC=C1 + hydrogen bromide (Br) → BrCCCC1C=COC=C1                        -17.1          -6.0                                 4.4
C=CCC1C=COC=C1 + methane (C) → propene (C=CC) + CC1C=COC=C1                     2.7            0.8                                  -0.6
C=CCC1C=COC=C1 + 1,3-butadiene (C=CC=C) → C1=CCC(CC2C=COC=C2)CC1                -39.0          -23.8                                17.5